Computed conformers (gas phase, atoms numbered as in the SMILES, hydrogens last, ±0.4 kJ/mol)

C[Si](C)(C)[C@@]12NCC[C@@]1(C(=O)OCS)CCS2

{"conformer": "1", "shape": "C1-Si2-C5-N6 53°; C8-C9-C10-O11 -47°; C9-C10-O12-C13 -178°; C10-O12-C13-S14 78°; O12-C13-S14-H34 -79°; hydrogen bond N6-H···O11 2.20 Å", "delta_e_kj_per_mol": 0.0}
{"conformer": "2", "shape": "C1-Si2-C5-N6 54°; C8-C9-C10-O11 -55°; C9-C10-O12-C13 178°; C10-O12-C13-S14 -82°; O12-C13-S14-H34 75°; hydrogen bond N6-H···O11 2.17 Å", "delta_e_kj_per_mol": 0.3}
{"conformer": "3", "shape": "C1-Si2-C5-N6 54°; C8-C9-C10-O11 125°; C9-C10-O12-C13 -178°; C10-O12-C13-S14 172°; O12-C13-S14-H34 76°", "delta_e_kj_per_mol": 9.3}

C[Si](C)(C)[C@@]12NCC[C@]1(C(=O)OCS)CCS2

{"conformer": "1", "shape": "C1-Si2-C5-N6 -53°; C8-C9-C10-O11 37°; C9-C10-O12-C13 180°; C10-O12-C13-S14 -78°; O12-C13-S14-H34 79°", "delta_e_kj_per_mol": 0.0}
{"conformer": "2", "shape": "C1-Si2-C5-N6 72°; C8-C9-C10-O11 54°; C9-C10-O12-C13 175°; C10-O12-C13-S14 80°; O12-C13-S14-H34 -80°", "delta_e_kj_per_mol": 0.5}
{"conformer": "3", "shape": "C1-Si2-C5-N6 64°; C8-C9-C10-O11 -138°; C9-C10-O12-C13 -176°; C10-O12-C13-S14 82°; O12-C13-S14-H34 77°", "delta_e_kj_per_mol": 2.6}
{"conformer": "4", "shape": "C1-Si2-C5-N6 -176°; C8-C9-C10-O11 35°; C9-C10-O12-C13 -179°; C10-O12-C13-S14 172°; O12-C13-S14-H34 74°", "delta_e_kj_per_mol": 8.1}

C[Si](C)(C)[C@@]12NCC[C@H]1[C@@H](N)NC[C@H]2CCCc1cscn1

{"conformer": "1", "shape": "C1-Si2-C5-N6 171°; C9-C10-N11-H39 -64°; C13-C14-C15-C16 -167°; C14-C15-C16-C17 86°; C15-C16-C17-C18 -61°; hydrogen bond N6-H···N22 2.26 Å", "delta_e_kj_per_mol": 0.0}
{"conformer": "2", "shape": "C1-Si2-C5-N6 -69°; C9-C10-N11-H39 -169°; C13-C14-C15-C16 -66°; C14-C15-C16-C17 -57°; C15-C16-C17-C18 -49°", "delta_e_kj_per_mol": 4.0}
{"conformer": "3", "shape": "C1-Si2-C5-N6 166°; C9-C10-N11-H39 -164°; C13-C14-C15-C16 -163°; C14-C15-C16-C17 178°; C15-C16-C17-C18 -62°", "delta_e_kj_per_mol": 7.4}
{"conformer": "4", "shape": "C1-Si2-C5-N6 170°; C9-C10-N11-H39 -82°; C13-C14-C15-C16 -66°; C14-C15-C16-C17 -180°; C15-C16-C17-C18 180°", "delta_e_kj_per_mol": 8.2}